Isomers (computed, isolated molecules, 298.15 K)

C6H6ClNO (±0.4 kcal/mol)

isomer	relative enthalpy (kcal/mol)
C#CC[C@@H]1NC(=O)[C@@H]1Cl	43.3
O[C@@H](Cl)c1ccncc1	0.0

C11H21N3O (±0.2 kcal/mol)

isomer	relative enthalpy (kcal/mol)
C1CN[C@@H]2[C@@H](CCC[C@H]2O[C@@H]2CN2)NC1	4.6
C1CN[C@@H]2[C@@H](O[C@@H]3CN3)CCC[C@H]2NC1	1.0
C1CN[C@@H]2[C@H](CCC[C@@H]2O[C@H]2CN2)NC1	0.9
C1CN[C@@H]2[C@H](CCC[C@@H]2O[C@@H]2CN2)NC1	0.0

C11H19N (±0.2 kcal/mol)

isomer	relative enthalpy (kcal/mol)
C=C[C@@H](N/C=C\CC)C1CCC1	0.2
C=C[C@@H](N/C=C/CC)C1CCC1	0.0

C6H10N2O (±0.19 kcal/mol)

isomer	relative enthalpy (kcal/mol)
COC[C@@H]1C[N@]1CC#N	2.5
COC[C@@H]1C[N@@]1CC#N	0.0

C15H20N2S (±0.3 kcal/mol)

isomer	relative enthalpy (kcal/mol)
N[C@@H]1CC[C@@H](C#CCCc2ccccc2)NCS1	0.2
N[C@@H]1CC[C@H](C#CCCc2ccccc2)NCS1	0.0

C16H16S (±0.3 kcal/mol)

isomer	relative enthalpy (kcal/mol)
Sc1cccc(/C=C/CCc2ccccc2)c1	0.5
Sc1cccc(/C=C\CCc2ccccc2)c1	0.0